Distorted molecules: calculated positions (Å) and forces (eV/Å, ±0.009); atoms in the order of the SMILES, hydrogens last

**C[S@](=O)/C=C\C=C/c1ccc(C(F)(F)F)cc1**

Energy above the relaxed shape: 2.356 eV

atom  x (Å)   y (Å)   z (Å)   Fx (eV/Å)  Fy (eV/Å)  Fz (eV/Å)
C1    -2.522  -4.611  -0.829  9.240      -2.114     0.230
S2    -1.751  -3.687  -2.172  3.058      -0.153     -0.688
O3    -0.271  -4.136  -2.266  -2.598     0.440      0.223
C4    -1.786  -2.078  -1.408  -3.670     -0.874     0.276
C5    -0.835  -1.224  -1.055  -0.430     -2.329     -1.205
C6    0.525   -1.423  -1.267  4.351      -0.428     -0.844
C7    1.501   -0.547  -0.852  -2.452     0.364      -0.281
C8    1.168   0.724   -0.112  4.089      0.394      -1.915
C9    1.966   1.911   -0.437  -4.000     -0.866     4.522
C10   1.787   3.030   0.423   0.864      1.201      -3.089
C11   0.863   3.089   1.421   -1.512     -5.553     0.987
C12   0.662   4.291   2.181   0.768      -2.038     2.756
F13   1.812   4.699   2.684   1.335      0.207      1.458
F14   -0.221  4.124   3.207   0.395      0.220      -0.428
F15   0.296   5.224   1.450   -2.525     4.122      -2.903
C16   0.198   1.821   1.812   1.861      2.885      -1.855
C17   0.425   0.702   1.028   -1.508     0.265      1.643
H18   -3.398  -4.269  -0.745  -6.789     2.548      1.404
H19   -1.711  -4.458  0.006   -2.135     -0.286     -1.050
H20   -2.475  -5.654  -1.129  -0.181     0.003      -0.104
H21   -2.902  -1.814  -1.226  1.933      -0.247     -0.358
H22   -1.191  -0.338  -0.720  -0.715     2.693      1.247
H23   0.934   -2.286  -1.887  -1.171     1.023      1.053
H24   2.489   -0.728  -1.223  0.482      0.194      0.162
H25   2.598   1.950   -1.223  1.854      -0.011     -2.334
H26   2.237   4.006   0.083   -0.118     -1.170     0.618
H27   -0.441  1.834   2.651   -0.516     -0.206     0.715
H28   -0.054  -0.201  1.375   0.090      -0.285     -0.238

Bond to hydrogen, length, relaxed length, force on H away from its neighbour:
C1–H18 0.944 1.088 7.347
C1–H19 1.174 1.087 -2.259
C1–H20 1.086 1.087 0.018
C4–H21 1.161 1.085 -1.970
C5–H22 1.012 1.084 3.022
C6–H23 1.139 1.080 -1.769
C7–H24 1.071 1.083 0.356
C9–H25 1.009 1.083 2.978
C10–H26 1.127 1.082 -1.247
C16–H27 1.055 1.079 0.879
C17–H28 1.079 1.081 0.122

**dimethyl sulfate (COS(=O)(=O)OC)**

Energy above the relaxed shape: 0.341 eV

atom  x (Å)   y (Å)   z (Å)   Fx (eV/Å)  Fy (eV/Å)  Fz (eV/Å)
C1    -0.688  0.733   -1.718  1.099      -2.313     -1.967
O2    0.316   -0.211  -1.167  -0.683     0.277      0.059
S3    -0.183  -1.213  -0.020  0.845      4.511      -0.925
O4    0.917   -2.005  0.215   1.972      -2.076     0.677
O5    -1.449  -1.648  -0.341  -2.498     -1.247     -0.295
O6    -0.357  -0.164  1.146   -0.805     -0.641     0.251
C7    0.831   0.312   1.765   -0.342     0.549      -0.301
H8    -1.102  1.340   -0.986  -0.522     1.069      1.506
H9    -1.487  0.109   -2.185  0.677      0.723      0.197
H10   -0.104  1.314   -2.464  -0.621     -0.463     0.552
H11   1.409   -0.483  2.140   0.588      -0.925     0.503
H12   0.546   0.999   2.533   -0.412     0.110      0.511
H13   1.387   0.865   1.051   0.702      0.427      -0.769

Bond to hydrogen, length, relaxed length, force on H away from its neighbour:
C1–H8 1.037 1.087 1.897
C1–H9 1.116 1.086 -0.971
C1–H10 1.111 1.083 -0.939
C7–H11 1.052 1.085 1.201
C7–H12 1.069 1.082 0.548
C7–H13 1.061 1.088 1.108